Reaction enthalpies from bond strengths, calculated (isolated molecules, 298.15 K, bond dissociation enthalpies in kJ/mol, ±2 kJ/mol)

O=C(O)CCB(O)O + Br → O=C(O)C(Br)CB(O)O + [H][H]
Broken: C-H in O=C(O)CCB(O)O 374.0, Br-H in Br 364.7
Formed: C-Br in O=C(O)C(Br)CB(O)O 240.5, H-H in [H][H] 435.4
ΔH = 738.7 - 675.9 = 62.8 kJ/mol